A distorted molecule: calculated positions (Å) and forces (kJ/mol/Å, ±0.9); atoms in the order of the SMILES, hydrogens last

N#CC(=N)CC(F)(F)F

Energy above the relaxed shape: 34.4 kJ/mol

atom x y z Fx Fy Fz
N1 0.512 -1.124 2.627 -6.3 -52.2 79.7
C2 0.627 -0.497 1.671 11.1 85.9 -119.5
C3 0.792 0.306 0.464 128.7 222.7 -14.3
N4 1.468 1.441 0.425 -138.7 -232.1 23.6
C5 0.244 -0.175 -0.844 -84.6 -259.2 298.0
C6 -1.254 -0.155 -0.863 -187.4 -96.0 54.2
F7 -1.717 -0.703 -2.002 27.0 85.8 4.7
F8 -1.788 1.070 -0.668 65.7 -57.3 -68.7
F9 -1.831 -0.920 0.110 88.2 34.3 -20.0
H10 1.799 1.629 1.359 28.2 28.7 43.0
H11 0.605 -1.217 -0.962 -46.5 50.5 -31.9
H12 0.604 0.442 -1.552 114.5 189.1 -248.9